Conformers of CC(C)CS(=O)(=O)[C@H]1C[C@H]2CCN[C@H]2N[C@@]1(CBr)NN (computed, gas phase, atoms numbered as in the SMILES, hydrogens last, from a machine-learned potential, ±0.4 kJ/mol):

| conformer | shape | ΔE (kJ/mol) |
| --- | --- | --- |
| 1 | C1-C2-C4-S5 50°; C2-C4-S5-O6 -81°; C4-S5-C8-C9 163°; N15-C16-C17-Br18 179°; N15-C16-N19-N20 -56°; hydrogen bond N19-H···O7 2.06 Å | 0.0 |
| 2 | C1-C2-C4-S5 -74°; C2-C4-S5-O6 146°; C4-S5-C8-C9 -58°; N15-C16-C17-Br18 -59°; N15-C16-N19-N20 74°; hydrogen bond N20-H···N13 2.13 Å | 0.7 |
| 3 | C1-C2-C4-S5 -65°; C2-C4-S5-O6 -45°; C4-S5-C8-C9 -76°; N15-C16-C17-Br18 150°; N15-C16-N19-N20 -55°; S5 on C8 equatorial; C11 on C10 equatorial; N13 on C14 axial; C17 on C16 equatorial; N19 on C16 axial | 2.9 |
| 4 | C1-C2-C4-S5 50°; C2-C4-S5-O6 -81°; C4-S5-C8-C9 68°; N15-C16-C17-Br18 -61°; N15-C16-N19-N20 65°; hydrogen bond N20-H···O6 2.17 Å; hydrogen bond N20-H···N13 2.09 Å | 4.0 |
| 5 | C1-C2-C4-S5 -174°; C2-C4-S5-O6 43°; C4-S5-C8-C9 57°; N15-C16-C17-Br18 -60°; N15-C16-N19-N20 -58°; hydrogen bond N19-H···O7 2.25 Å; hydrogen bond N20-H···N15 2.21 Å | 6.1 |